# Reaction enthalpies from bond strengths (computed, gas phase, 298.15 K, bond dissociation enthalpies in kJ/mol, ±2 kJ/mol)

CC(=O)Nc1ccc(C(C)C)nn1 + chloromethane (CCl) → methane (C) + CC(C)c1ccc(NC(=O)CCl)nn1
Broken: H-C in CC(=O)Nc1ccc(C(C)C)nn1 410, C-Cl in chloromethane (CCl) 350
Formed: H-C in methane (C) 438, C-Cl in CC(C)c1ccc(NC(=O)CCl)nn1 329
ΔH = 760 - 767 = -7 kJ/mol

CC(=O)c1cnc(CN)nc1 + chlorine (ClCl) → NCc1ncc(Cl)cn1 + acetyl chloride (CC(=O)Cl)
Broken: C-C in CC(=O)c1cnc(CN)nc1 413, Cl-Cl in chlorine (ClCl) 242
Formed: C-Cl in NCc1ncc(Cl)cn1 405, C-Cl in acetyl chloride (CC(=O)Cl) 352
ΔH = 655 - 757 = -102 kJ/mol